Geometry, calculated (isolated molecules, Å, at the energy minimum):

CS[C@@H]1NC[C@@H](NN)[C@H]1C(F)(F)F, C6H12F3N3S

25
CS[C@@H]1NC[C@@H](NN)[C@H]1C(F)(F)F
H 0.211 -0.264 1.632
H 0.370 2.636 -0.857
H -3.019 1.023 0.018
S -2.101 -0.461 1.654
H 3.572 0.202 0.866
C -3.261 0.021 0.364
C -0.202 -0.407 -0.480
C 0.063 -1.879 -0.641
N 2.325 0.116 -0.666
H 2.508 -1.038 0.990
H 0.900 0.673 -2.000
C 0.954 0.531 -0.922
C -0.545 0.087 0.924
F 0.903 -2.376 0.284
F 0.624 -2.132 -1.839
H -1.055 -0.193 -1.127
H -3.253 -0.688 -0.461
H -4.249 0.025 0.817
H 1.519 2.125 0.394
C 0.633 1.834 -0.168
F -1.053 -2.604 -0.579
N -0.514 1.525 0.700
H -0.483 2.026 1.576
N 2.610 -0.067 0.720
H 2.543 -0.716 -1.200

Rotational constants (GHz): 0.884, 0.659, 0.476

CS[C@@H]1NC[C@H](NN)[C@H]1C(F)(F)F, C6H12F3N3S

25
CS[C@@H]1NC[C@H](NN)[C@H]1C(F)(F)F
H 1.803 -1.245 0.974
H -3.793 1.984 -1.641
H -3.395 1.629 0.053
C -1.030 -0.019 -0.219
C 0.392 -1.951 -1.032
C 0.402 -0.527 -0.548
C 0.070 -0.169 1.801
N 2.972 0.775 -0.294
N -0.976 0.588 1.114
C 1.180 -0.368 0.765
H 0.884 0.066 -1.324
H -1.721 -0.864 -0.182
H 0.409 0.363 2.690
F 1.617 -2.372 -1.368
H 2.372 1.023 1.620
F -0.063 -2.798 -0.088
H -0.636 1.536 0.987
H -0.327 -1.136 2.110
S -1.602 1.126 -1.477
N 1.961 0.865 0.706
H -3.828 0.309 -1.064
H 3.803 0.311 0.056
H 3.222 1.714 -0.568
F -0.391 -2.110 -2.103
C -3.325 1.269 -0.969

Rotational constants (GHz): 0.800, 0.590, 0.455

C1CCC[C@@H]2SCCC[C@@H]2CC1, C11H20S

32
C1CCC[C@@H]2SCCC[C@@H]2CC1
H 2.566 -2.481 0.100
C 1.407 1.846 0.142
H 3.793 -0.630 0.440
C -0.616 -1.208 -0.188
H -0.478 1.962 -0.871
C 1.918 -1.620 0.271
H -3.975 -0.580 -1.625
C 0.718 -1.780 -0.671
H -2.646 1.435 -1.056
H -3.892 1.162 0.155
H 3.274 1.475 1.090
C 2.792 -0.364 0.095
H -1.021 -1.872 0.584
C -3.221 -0.615 -0.840
H -2.279 0.070 1.650
H 2.893 -0.143 -0.972
H 1.061 2.588 0.868
C 2.375 0.900 0.857
H 0.051 0.096 1.315
C -2.960 0.764 -0.255
C -1.908 0.716 0.847
H 0.530 0.666 -1.427
H 1.595 -1.696 1.314
H 1.967 0.601 1.826
H -1.782 1.711 1.279
C 0.203 1.182 -0.524
S -1.741 -1.302 -1.613
H -3.572 -1.301 -0.067
H 0.555 -2.842 -0.862
C -0.535 0.202 0.398
H 1.957 2.402 -0.621
H 0.972 -1.343 -1.641

Rotational constants (GHz): 1.372, 0.614, 0.483

C1CCC[C@@H]2SCCC[C@H]2CC1, C11H20S

32
C1CCC[C@@H]2SCCC[C@H]2CC1
C 0.400 1.975 -2.459
H 1.263 0.015 0.047
C -0.166 -1.887 2.046
C -0.327 0.720 -1.990
H 0.911 -1.964 0.178
H -1.239 0.590 -2.577
H 1.722 -0.893 2.236
H 0.949 1.424 2.387
H -0.705 0.955 2.097
H -0.246 2.844 -2.314
H -2.552 -0.231 -0.754
C -1.196 -1.817 -0.327
S 1.468 2.365 0.068
H -1.221 1.690 -0.314
H -1.215 -1.719 2.304
H -0.932 -1.993 -1.372
H 0.160 -2.725 2.666
H 0.301 -0.155 -2.190
H 0.611 1.899 -3.528
C 0.330 0.687 1.872
H -2.062 -2.453 -0.127
C 0.674 -0.679 2.467
H 2.396 1.371 -1.898
H 0.615 -0.591 3.554
C -0.051 -2.297 0.570
C -0.688 0.751 -0.504
H 2.194 3.117 -2.038
C 1.706 2.198 -1.714
H -0.028 -3.387 0.506
C -1.659 -0.375 -0.140
H -1.991 -0.242 0.891
C 0.578 0.805 0.361

Rotational constants (GHz): 1.275, 0.637, 0.485

C[C@@H](c1c(C(C)(C)C)ccc2scnc12)[C@@]1(N(C)C)CCS1, C18H26N2S2

48
C[C@@H](c1c(C(C)(C)C)ccc2scnc12)[C@@]1(N(C)C)CCS1
H 1.579 0.887 -3.616
C -0.756 -0.759 -1.585
H 1.614 -2.350 0.111
H 2.146 -1.571 -3.331
H 0.001 0.417 3.651
H 1.142 -2.587 -2.294
C -1.612 -1.011 0.660
H -0.485 2.294 3.407
C -3.151 -1.228 -1.195
H 1.134 -0.795 3.117
H -0.972 -0.225 -4.394
S -3.984 -1.566 1.480
C -0.531 -0.709 -0.192
C 0.339 -0.599 -2.674
H 2.911 0.556 3.967
N -1.499 -1.103 2.042
S 2.534 1.466 1.709
H -4.138 -1.399 -1.598
H -1.217 3.342 2.204
H -0.988 3.099 0.048
H -2.279 -1.017 -3.089
H 1.442 0.044 -0.304
C -2.076 -1.002 -2.032
H -0.356 1.645 -0.703
H -2.792 -1.508 3.630
C -2.901 -1.254 0.170
C 0.901 0.261 3.064
C 0.770 0.714 1.589
C 1.467 -1.671 0.947
H 0.543 3.366 2.430
H 1.427 1.153 -1.888
H 2.438 -1.458 1.394
C 2.123 1.100 3.452
C 0.886 0.833 -2.775
H 0.768 2.861 -0.046
H 2.128 -1.296 -1.601
N -0.262 1.694 1.393
C -2.644 -1.383 2.568
C 1.507 -1.571 -2.447
H 0.836 -2.178 1.675
C -0.197 2.353 0.100
H -0.619 -1.940 -4.117
C -0.348 2.724 2.421
H 1.887 2.008 4.002
H 0.614 -0.871 -4.782
C -0.208 -0.932 -4.070
C 0.800 -0.379 0.464
H 0.081 1.545 -2.959

Rotational constants (GHz): 0.299, 0.248, 0.167

C[C@@H](c1c(C(C)(C)C)ccc2scnc12)[C@]1(N(C)C)CCS1, C18H26N2S2

48
C[C@@H](c1c(C(C)(C)C)ccc2scnc12)[C@]1(N(C)C)CCS1
H -1.102 -0.925 -1.440
C -0.488 -1.257 2.243
H -1.943 -1.562 3.855
H 3.063 1.273 -0.146
N 0.990 -0.782 -1.747
S 1.338 1.930 -2.473
H -1.954 -2.840 2.624
C 0.824 2.249 0.656
H 0.424 2.336 1.667
C -2.473 2.585 -2.008
H 1.597 -2.249 -3.080
H 3.498 0.961 -3.136
N -1.428 2.090 -1.436
H 3.386 -0.250 -0.950
C -0.864 0.493 0.354
H -0.636 -2.738 3.784
C -1.372 -0.394 1.321
H -4.749 0.057 0.829
H -2.422 3.289 -2.825
C 3.115 1.531 -2.292
H -0.288 0.244 3.792
H 1.056 0.276 2.660
C -0.378 -0.926 -2.244
H 1.040 -2.778 2.082
H 1.874 2.532 0.687
C -1.794 1.218 -0.421
C 1.869 -1.226 -2.829
C -1.320 -2.146 3.177
C -3.177 1.067 -0.264
S -4.013 2.060 -1.404
H 0.306 2.955 0.013
H 1.171 0.155 0.820
C 1.316 0.526 -1.203
H -3.179 -1.187 2.188
H 0.974 -1.741 0.649
H -0.267 -2.943 0.909
C 2.848 0.693 -1.037
H 3.735 2.409 -2.134
C -3.686 0.192 0.688
H -0.452 -1.884 -2.753
C 0.362 -0.380 3.177
C 0.377 -2.223 1.417
H 1.756 -0.606 -3.728
H 2.912 -1.229 -2.532
C -2.776 -0.511 1.452
C 0.613 0.811 0.159
H -0.628 -0.133 -2.962
H 0.944 -1.020 3.843

Rotational constants (GHz): 0.302, 0.251, 0.170